Computed electron affinities of radicals (gas phase, 298.15 K, ±0.6 kcal/mol):

radical: anion, electron affinity (kcal/mol)
- CSC1CCC([NH])CC1c1ccccc1: CSC1CCC([NH-])CC1c1ccccc1, 25.9